# Isomers of C13H17F3N2, computed (isolated molecules, 298.15 K, ±3 kJ/mol)

isomer,enthalpy above the lowest of these (kJ/mol)
CN(C)CN(C)/C=C/c1ccc(C(F)(F)F)cc1,0.0
C#C[C@@]1(C(F)(F)F)CC[C@@H]2CN[C@H]3NCCC[C@@]231,84.1